**Calculated geometry (gas phase, Å, at the energy minimum)**

26
C8H16O2
H -2.291 1.185 -1.538
H -0.361 2.281 -1.881
C -0.921 3.897 -0.589
H -0.481 -0.833 1.687
H 1.720 -3.330 -1.037
H 0.981 -4.183 1.225
H 1.731 -2.806 2.028
H 0.023 -3.160 2.297
H -1.320 4.503 -1.399
H -1.534 4.062 0.296
C 1.557 -2.309 -0.691
O -0.888 -0.335 -1.219
H 0.097 4.222 -0.377
H 1.302 -1.698 -1.555
C -0.386 0.085 -0.194
C -0.951 2.435 -0.970
H 2.499 -1.945 -0.274
H 1.140 -0.395 1.216
C 0.815 -3.156 1.548
H -0.467 -2.628 -0.088
C 0.214 -0.840 0.839
H 0.665 1.849 0.344
C -0.368 1.561 0.130
H -0.930 1.712 1.057
O -2.304 2.093 -1.219
C 0.458 -2.266 0.364
SMILES: CC(C)CC(=O)C[C@H](C)O

27
C8H15NO3
H -1.873 -1.287 -1.706
H -1.272 -1.806 -3.280
H 1.199 -1.741 -3.792
H -0.963 -2.799 -1.857
H -0.327 1.043 3.581
C 0.268 -1.026 -1.973
C -0.492 1.141 2.507
C -0.204 -0.193 1.834
H 0.603 -1.960 -0.043
H 0.790 -0.543 2.103
H 0.620 4.190 1.677
C -1.040 -1.769 -2.216
H 2.348 -1.150 -2.590
H -2.013 1.465 1.402
O -1.833 1.561 2.348
C 1.413 -1.693 -2.725
O 1.632 1.879 1.652
H -0.932 -0.932 2.180
N 0.042 3.454 2.036
O -1.117 0.686 -0.175
H -0.933 3.607 2.216
C 0.591 -0.959 -0.488
H 0.156 -0.002 -2.334
H 1.593 -0.549 -0.318
H 1.562 -2.715 -2.369
C 0.507 2.189 2.005
C -0.324 -0.089 0.329
SMILES: CC(C)CC(=O)C[C@H](O)C(N)=O

27
C9H15NO2
H -1.519 0.360 -4.345
C -0.507 0.127 -2.446
H -2.171 1.370 -3.058
H 1.937 -0.038 2.076
O 1.213 -0.920 -0.460
H -1.080 1.190 -0.645
H -0.934 -0.975 1.655
H 1.670 -0.966 4.344
H 0.851 1.081 -3.833
H -0.016 -1.346 4.013
C -1.754 0.386 -3.282
O 1.487 -2.053 2.055
C 0.405 0.694 4.201
C 1.105 -0.716 2.292
H 1.482 0.964 -2.193
H 0.230 2.153 -2.581
H -0.130 -0.872 -2.671
C 0.198 -0.395 -0.043
H -2.526 -0.359 -3.088
C 0.792 -0.651 3.784
C -0.089 -0.313 1.441
N 0.093 1.769 4.489
H -1.772 -0.404 -0.765
H 1.725 -2.091 1.121
C 0.583 1.139 -2.779
H -0.414 0.702 1.684
C -0.857 0.166 -0.964
SMILES: CC(C)CC(=O)C[C@H](O)CC#N

26
C8H15FO2
C -0.056 0.293 0.320
H -2.959 -0.182 -2.541
C -1.603 -2.371 -0.223
H -0.927 -2.904 -0.896
C -2.671 -1.152 -2.134
C 1.321 0.906 0.209
H -0.942 0.770 -1.518
C 3.283 1.886 1.422
O 1.136 2.217 2.244
C 1.916 1.257 1.560
F 4.133 1.005 0.768
H 0.291 1.789 2.418
H 3.700 2.104 2.402
H 3.224 2.803 0.836
H -2.027 -1.646 -2.865
H 1.244 1.805 -0.411
H 0.040 -0.671 -1.578
H -2.614 -0.494 -0.095
C -0.706 -0.149 -0.969
H 1.974 0.212 -0.326
H -3.572 -1.755 -2.025
H -1.123 -2.281 0.750
H 2.009 0.343 2.155
C -1.953 -1.005 -0.798
H -2.499 -2.979 -0.102
O -0.620 0.196 1.394
SMILES: CC(C)CC(=O)C[C@H](O)CF

33
C13H18O2
C -0.461 -0.955 4.659
H -0.360 -2.157 2.875
O 1.141 -1.976 0.995
H -0.365 0.436 6.292
C 1.096 -0.580 1.216
H 1.413 -2.079 0.076
H 0.785 0.157 -3.856
H -0.328 2.313 -4.426
C 0.715 -0.322 2.650
C -0.351 0.756 -2.163
H 1.739 1.561 2.737
C -0.066 0.227 5.275
C 0.724 1.135 4.578
C -0.073 -1.231 3.352
O 1.300 -0.859 -1.554
C 0.431 -0.092 -1.187
H -0.570 -1.808 -3.168
C -0.990 -1.031 -3.804
H 0.042 1.774 -2.059
H -0.899 -0.362 0.442
C -0.270 0.298 -3.613
C -0.853 1.364 -4.532
H -0.915 -1.365 -4.838
H -0.009 1.144 0.495
H 2.081 -0.139 1.030
H -1.069 -1.668 5.198
H -1.907 1.535 -4.302
H -2.051 -0.925 -3.566
H 1.046 2.052 5.053
C 0.089 0.078 0.275
H -1.391 0.807 -1.827
C 1.112 0.859 3.273
H -0.786 1.055 -5.574
SMILES: CC(C)CC(=O)C[C@H](O)c1ccccc1

30
C11H16O3
H 2.984 -0.776 -1.637
C -4.240 -0.142 0.772
H 4.566 -0.514 0.268
H -1.608 -0.657 -1.922
O -2.731 -0.939 2.215
C -0.624 -0.057 0.361
H 1.799 1.073 0.472
H -1.608 -1.912 -0.043
C 4.365 0.314 -0.413
H 4.411 1.241 0.163
H -4.685 0.179 -0.151
H -3.835 -0.854 3.966
C 1.908 0.107 -0.032
C 3.006 0.165 -1.084
C 0.555 -0.322 -0.546
C -3.869 -0.654 2.912
H 5.164 0.344 -1.153
H -5.812 0.140 2.367
H 1.803 1.193 -2.573
C -2.981 -0.620 0.915
O 0.416 -0.870 -1.623
C 2.759 1.305 -2.064
C -4.821 -0.166 2.084
H 2.761 2.263 -1.539
O -2.332 -0.458 -1.317
C -1.865 -0.846 -0.044
H 2.166 -0.608 0.758
H -0.848 1.013 0.318
H -0.344 -0.281 1.393
H 3.541 1.340 -2.822
SMILES: CC(C)CC(=O)C[C@H](O)c1ccco1